## Conformers (computed, isolated molecules, atoms numbered as in the SMILES, hydrogens last, ±0.4 kJ/mol)

### C[C@H]1CCCCCC[C@H]1[C@H](CC1(O)N[C@@H]2CC[C@H]2N1)C(F)(F)F

conformer	shape	ΔE (kJ/mol)
1	C8-C9-C10-C11 -61°; C9-C10-C11-C12 133°; C10-C11-C12-O13 157°; C11-C12-O13-H44 140°; C9-C10-C20-F21 165°	0.00
2	C8-C9-C10-C11 -156°; C9-C10-C11-C12 82°; C10-C11-C12-O13 175°; C11-C12-O13-H44 31°; C9-C10-C20-F21 -49°	5.10
3	C8-C9-C10-C11 46°; C9-C10-C11-C12 125°; C10-C11-C12-O13 -48°; C11-C12-O13-H44 137°; C9-C10-C20-F21 -60°	5.86
4	C8-C9-C10-C11 -156°; C9-C10-C11-C12 83°; C10-C11-C12-O13 177°; C11-C12-O13-H44 -175°; C9-C10-C20-F21 -168°	10.20
5	C8-C9-C10-C11 -158°; C9-C10-C11-C12 160°; C10-C11-C12-O13 87°; C11-C12-O13-H44 -48°; C9-C10-C20-F21 74°	11.78

### C[C@H]1CCCCCC[C@H]1[C@H](C[C@@]1(O)N[C@@H]2CC[C@@H]2N1)C(F)(F)F

conformer	shape	ΔE (kJ/mol)
1	C8-C9-C10-C11 -56°; C9-C10-C11-C12 129°; C10-C11-C12-O13 59°; C11-C12-O13-H44 26°; C9-C10-C20-F21 -73°	0.00
2	C8-C9-C10-C11 67°; C9-C10-C11-C12 164°; C10-C11-C12-O13 87°; C11-C12-O13-H44 -57°; C9-C10-C20-F21 82°	4.00
3	C8-C9-C10-C11 -51°; C9-C10-C11-C12 -63°; C10-C11-C12-O13 -64°; C11-C12-O13-H44 -28°; C9-C10-C20-F21 -81°	14.71
4	C8-C9-C10-C11 -162°; C9-C10-C11-C12 153°; C10-C11-C12-O13 -43°; C11-C12-O13-H44 -137°; C9-C10-C20-F21 -152°	19.39
5	C8-C9-C10-C11 -158°; C9-C10-C11-C12 163°; C10-C11-C12-O13 -42°; C11-C12-O13-H44 178°; C9-C10-C20-F21 -46°	19.57

### C[C@H]1CCCCCC[C@H]1NC(=O)Nc1conn1

conformer	shape	ΔE (kJ/mol)
1	C8-C9-N10-C11 -159°; C9-N10-C11-O12 9°; N10-C11-N13-C14 -175°; C11-N13-C14-C15 -7°	0.00
2	C8-C9-N10-C11 -159°; C9-N10-C11-O12 11°; N10-C11-N13-C14 -174°; C11-N13-C14-C15 -7°	3.67
3	C8-C9-N10-C11 -71°; C9-N10-C11-O12 -10°; N10-C11-N13-C14 175°; C11-N13-C14-C15 7°	4.30
4	C8-C9-N10-C11 -125°; C9-N10-C11-O12 9°; N10-C11-N13-C14 -174°; C11-N13-C14-C15 -6°	5.20
5	C8-C9-N10-C11 -73°; C9-N10-C11-O12 -9°; N10-C11-N13-C14 175°; C11-N13-C14-C15 6°	5.20

### C[C@H]1CCCCN(B(O)O)CN1

conformer	shape	ΔE (kJ/mol)
1	C6-N7-B8-O9 3°; N7-B8-O9-H25 -1°; N7-B8-O10-H26 180°	0.00
2	C6-N7-B8-O9 1°; N7-B8-O9-H25 -179°; N7-B8-O10-H26 -177°	1.41
3	C6-N7-B8-O9 2°; N7-B8-O9-H25 -177°; N7-B8-O10-H26 -179°	12.02
4	C6-N7-B8-O9 -3°; N7-B8-O9-H25 -179°; N7-B8-O10-H26 -2°	18.28
5	C6-N7-B8-O9 0°; N7-B8-O9-H25 -178°; N7-B8-O10-H26 180°	22.48

### C[C@H]1CCCCN(C)[C@H]1NC(=O)c1ccccc1

conformer	shape	ΔE (kJ/mol)
1	N7-C9-N10-C11 -106°; C9-N10-C11-O12 -6°; N10-C11-C13-C14 -160°	0.00
2	N7-C9-N10-C11 -104°; C9-N10-C11-O12 5°; N10-C11-C13-C14 158°	0.48
3	N7-C9-N10-C11 -145°; C9-N10-C11-O12 3°; N10-C11-C13-C14 -157°	8.39
4	N7-C9-N10-C11 -146°; C9-N10-C11-O12 0°; N10-C11-C13-C14 -160°	9.51
5	N7-C9-N10-C11 -155°; C9-N10-C11-O12 2°; N10-C11-C13-C14 -23°	11.40

### C[C@H]1CCCCN(C)[C@@H]1NC(=O)c1ccccc1

conformer	shape	ΔE (kJ/mol)
1	N7-C9-N10-C11 100°; C9-N10-C11-O12 3°; N10-C11-C13-C14 -156°	0.00
2	N7-C9-N10-C11 98°; C9-N10-C11-O12 1°; N10-C11-C13-C14 155°	0.32
3	N7-C9-N10-C11 -73°; C9-N10-C11-O12 0°; N10-C11-C13-C14 27°	11.10
4	N7-C9-N10-C11 109°; C9-N10-C11-O12 1°; N10-C11-C13-C14 25°	14.24
5	N7-C9-N10-C11 121°; C9-N10-C11-O12 11°; N10-C11-C13-C14 -22°	16.95